Deprotonation enthalpies of N#Cc1ocnc1C(=O)OC(NN)B(O)O (computed, gas phase, 298.15 K, ±3 kJ/mol):

ion formed	atom	deprotonation enthalpy (kJ/mol)
N#Cc1ocnc1C(=O)OC(NN)B([O-])O	O	1448.5